Geometry and vibrations, computed (isolated molecules, Å, at the energy minimum)

**C=C/C=C(\CF)C(=O)OC(F)(F)F, C7H6F4O2**

19
C=C/C=C(\CF)C(=O)OC(F)(F)F C7H6F4O2
C -2.1269 0.2623 -2.6280
C -1.9104 0.3659 -1.3099
C -0.6176 0.0669 -0.7310
C -0.3382 0.1232 0.5869
C -1.3582 0.5132 1.6140
F -1.6642 1.8650 1.4888
C 1.0093 -0.1758 1.1031
O 1.3331 -0.1756 2.2537
O 1.8926 -0.4746 0.0761
C 3.1748 -0.8113 0.4123
F 3.8070 -1.0539 -0.7236
F 3.8013 0.1669 1.0411
F 3.2225 -1.9008 1.1601
H -1.3366 -0.0453 -3.2997
H -3.0911 0.4854 -3.0590
H -2.7070 0.6931 -0.6558
H 0.1681 -0.2112 -1.4211
H -0.9737 0.3478 2.6157
H -2.2848 -0.0413 1.4765

Frequencies (harmonic, cm-1): 31, 36, 55, 94, 111, 118, 173, 198, 241, 287, 315, 383, 405, 434, 462, 548, 572, 628, 665, 674, 751, 790, 876, 900, 952, 968, 972, 1016, 1028, 1052, 1111, 1185, 1229, 1268, 1274, 1288, 1306, 1331, 1375, 1436, 1465, 1523, 1638, 1686, 1817, 3081, 3152, 3154, 3187, 3196, 3251
Zero-point energy: 79.6 kcal/mol
Entropy at 298.15 K (vibrations below 60 cm^-1 counted as 60): 474.9 J/(mol K)
Rotational constants (GHz): 1.266, 0.433, 0.350

**C=C/C=C(/CF)C(=O)c1ccc(N)cc1, C12H12FNO**

27
C=C/C=C(/CF)C(=O)c1ccc(N)cc1 C12H12FNO
C -3.4257 1.2550 -0.6393
C -2.1743 0.8417 -0.8752
C -1.8882 -0.3715 -1.6222
C -0.6709 -0.8589 -1.9190
C -0.5158 -2.0653 -2.7825
F 0.0788 -3.0904 -2.0462
C 0.6192 -0.1790 -1.5562
O 1.3776 0.1304 -2.4603
C 0.9508 0.0746 -0.1396
C 2.0218 0.9224 0.1615
C 2.3808 1.1686 1.4717
C 1.6886 0.5519 2.5232
N 2.0192 0.8348 3.8386
C 0.6253 -0.3052 2.2251
C 0.2596 -0.5348 0.9091
H -4.2772 0.6928 -0.9998
H -3.6231 2.1608 -0.0864
H -1.3397 1.4236 -0.5066
H -2.7531 -0.9065 -2.0032
H 0.1400 -1.8518 -3.6247
H -1.4813 -2.4257 -3.1325
H 2.5621 1.3809 -0.6547
H 3.2017 1.8375 1.6957
H 2.9579 1.1626 3.9869
H 1.7391 0.1450 4.5137
H 0.0879 -0.7890 3.0301
H -0.5609 -1.2043 0.6928

Frequencies (harmonic, cm-1): 30, 46, 67, 73, 101, 128, 158, 185, 253, 261, 295, 321, 333, 356, 381, 418, 426, 492, 528, 556, 565, 620, 646, 676, 706, 732, 805, 833, 840, 861, 911, 935, 945, 973, 986, 992, 1022, 1030, 1038, 1052, 1087, 1145, 1155, 1192, 1233, 1266, 1288, 1320, 1328, 1335, 1362, 1394, 1401, 1462, 1472, 1506, 1556, 1624, 1640, 1650, 1670, 1695, 1705, 3070, 3131, 3136, 3148, 3176, 3177, 3182, 3203, 3206, 3246, 3580, 3688
Zero-point energy: 134.4 kcal/mol
Entropy at 298.15 K (vibrations below 60 cm^-1 counted as 60): 503.5 J/(mol K)
Rotational constants (GHz): 0.838, 0.382, 0.325

**C=C/C=C(/CN)C(=O)B(O)O, C6H10BNO3**

21
C=C/C=C(/CN)C(=O)B(O)O C6H10BNO3
C -1.5422 2.8284 2.0654
C -0.7111 2.0679 1.3401
C -1.0794 0.7272 0.9232
C -0.3514 -0.1269 0.1766
C -0.8760 -1.4775 -0.2209
N 0.1791 -2.4648 0.0193
C 1.0181 0.1702 -0.3216
O 1.8102 0.8604 0.3176
B 1.5753 -0.4058 -1.7194
O 0.7503 -0.8579 -2.6974
O 2.9108 -0.3227 -1.9152
H -1.2676 3.8266 2.3715
H -2.5141 2.4617 2.3699
H 0.2628 2.4389 1.0579
H -2.0714 0.4011 1.2254
H -1.0901 -1.4886 -1.2891
H -1.8106 -1.6773 0.3113
H -0.0576 -3.3576 -0.3898
H 0.3101 -2.6078 1.0121
H 1.2423 -1.1055 -3.4838
H 3.3123 0.1103 -1.1532

Frequencies (harmonic, cm-1): 40, 48, 97, 118, 141, 166, 198, 258, 280, 307, 332, 360, 376, 423, 520, 546, 584, 614, 654, 673, 684, 787, 842, 920, 938, 950, 993, 1012, 1029, 1042, 1059, 1094, 1155, 1183, 1246, 1302, 1319, 1365, 1408, 1416, 1463, 1465, 1509, 1629, 1655, 1660, 1698, 3013, 3094, 3125, 3145, 3211, 3244, 3506, 3599, 3787, 3848
Zero-point energy: 104.5 kcal/mol
Entropy at 298.15 K (vibrations below 60 cm^-1 counted as 60): 452.5 J/(mol K)
Rotational constants (GHz): 1.635, 0.701, 0.566

**C=C/C=C(/CN)C(=O)Br, C6H8BrNO**

17
C=C/C=C(/CN)C(=O)Br C6H8BrNO
C 0.0533 0.8964 3.1093
C 0.3919 0.9309 1.8132
C -0.2987 0.1091 0.8387
C -0.1016 0.0347 -0.4962
C -0.9323 -0.8774 -1.3642
N -0.1826 -1.8888 -2.0974
C 0.9637 0.8526 -1.1157
O 1.9956 1.2007 -0.6489
Br 0.5276 1.4430 -2.9568
H 0.5614 1.5098 3.8380
H -0.7388 0.2504 3.4647
H 1.1927 1.5726 1.4778
H -1.1013 -0.5043 1.2379
H -1.6519 -1.3793 -0.7178
H -1.5013 -0.2952 -2.0866
H 0.3849 -1.4610 -2.8173
H 0.4375 -2.3944 -1.4788

Frequencies (harmonic, cm-1): 30, 88, 118, 144, 179, 206, 256, 296, 332, 357, 419, 454, 533, 600, 677, 727, 858, 877, 904, 934, 953, 991, 1027, 1108, 1153, 1174, 1250, 1327, 1344, 1383, 1395, 1459, 1487, 1623, 1662, 1674, 1819, 3063, 3114, 3136, 3149, 3213, 3249, 3503, 3592
Zero-point energy: 82.7 kcal/mol
Entropy at 298.15 K (vibrations below 60 cm^-1 counted as 60): 421.7 J/(mol K)
Rotational constants (GHz): 1.752, 0.656, 0.525

**C=C/C=C(/CN)C(=O)C#CC, C9H11NO**

22
C=C/C=C(/CN)C(=O)C#CC C9H11NO
C -0.1692 -0.7282 3.0917
C -0.2449 -0.5149 1.7703
C 0.9037 -0.7465 0.9141
C 1.0585 -0.6087 -0.4229
C 2.3834 -0.9635 -1.0600
N 3.0928 0.1461 -1.6871
C 0.0344 -0.1477 -1.3928
O 0.2512 -0.2413 -2.5923
C -1.2149 0.4493 -0.9594
C -2.2693 0.9868 -0.7148
C -3.5400 1.6275 -0.4042
H 0.7483 -1.0730 3.5506
H -1.0187 -0.5649 3.7378
H -1.1695 -0.1734 1.3331
H 1.7772 -1.1131 1.4473
H 3.0267 -1.3993 -0.2957
H 2.2234 -1.7226 -1.8243
H 3.1916 0.9128 -1.0347
H 2.5541 0.4864 -2.4721
H -4.3624 1.0626 -0.8385
H -3.5640 2.6339 -0.8174
H -3.6923 1.6918 0.6714

Frequencies (harmonic, cm-1): 10, 24, 70, 84, 117, 146, 173, 184, 257, 272, 306, 345, 362, 378, 397, 462, 562, 588, 663, 711, 789, 866, 888, 933, 944, 950, 993, 1025, 1050, 1059, 1103, 1128, 1167, 1221, 1289, 1326, 1371, 1389, 1407, 1417, 1461, 1485, 1487, 1488, 1624, 1658, 1666, 1678, 2290, 3051, 3058, 3108, 3123, 3128, 3130, 3147, 3224, 3248, 3506, 3594
Zero-point energy: 112.3 kcal/mol
Entropy at 298.15 K (vibrations below 60 cm^-1 counted as 60): 469.7 J/(mol K)
Rotational constants (GHz): 1.198, 0.793, 0.504